Bond dissociation enthalpies of C#CCNc1cccc(C(C)C)c1, computed (isolated molecules, 298.15 K, from a machine-learned potential, ±2 kJ/mol)

| bond | radicals formed | bond dissociation enthalpy (kJ/mol) |
| --- | --- | --- |
| C-H | [C]#CCNc1cccc(C(C)C)c1 + [H] | 554 |
| C-C | [C]#C + [CH2]Nc1cccc(C(C)C)c1 | 477 |
| C-H | C#CCNc1cc[c]c(C(C)C)c1 + [H] | 473 |
| C-H | C#CCNc1[c]ccc(C(C)C)c1 + [H] | 472 |
| C-H | C#CCNc1c[c]cc(C(C)C)c1 + [H] | 469 |
| C-H | C#CCNc1[c]c(C(C)C)ccc1 + [H] | 466 |
| C-H | C#CCNc1cccc(C([CH2])C)c1 + [H] | 425 |
| C-N | C#CC[NH] + CC(C)c1c[c]ccc1 | 420 |
| C-C | C#CCNc1c[c]ccc1 + C[CH]C | 420 |
| N-H | C#CC[N]c1cccc(C(C)C)c1 + [H] | 371 |
| C-H | C#CCNc1cccc([C](C)C)c1 + [H] | 362 |
| C-H | C#C[CH]Nc1cccc(C(C)C)c1 + [H] | 333 |
| C-C | C#CCNc1cccc([CH]C)c1 + [CH3] | 320 |
| C-N | C#C[CH2] + CC(C)c1cccc([NH])c1 | 250 |